Computed conformers of C#C[C@@H]1C[C@H](C#N)CC[C@H]1NC(C)=O (gas phase, atoms numbered as in the SMILES, hydrogens last, from a machine-learned potential, ±0.1 kcal/mol):

{"conformer": "1", "shape": "C9-C10-N11-C12 67°; C10-N11-C12-C13 172°; C2 on C3 equatorial; C6 on C5 equatorial; N11 on C10 equatorial", "energy_above_the_lowest_kcal_per_mol": 0.00}
{"conformer": "2", "shape": "C9-C10-N11-C12 -78°; C10-N11-C12-C13 -168°; C2 on C3 equatorial; C6 on C5 equatorial; N11 on C10 equatorial", "energy_above_the_lowest_kcal_per_mol": 0.09}
{"conformer": "3", "shape": "C9-C10-N11-C12 -136°; C10-N11-C12-C13 11°; C2 on C3 equatorial; C6 on C5 equatorial; N11 on C10 equatorial", "energy_above_the_lowest_kcal_per_mol": 2.92}
{"conformer": "4", "shape": "C9-C10-N11-C12 -81°; C10-N11-C12-C13 7°; C2 on C3 equatorial; C6 on C5 equatorial; N11 on C10 equatorial", "energy_above_the_lowest_kcal_per_mol": 4.46}
{"conformer": "5", "shape": "C9-C10-N11-C12 62°; C10-N11-C12-C13 172°", "energy_above_the_lowest_kcal_per_mol": 4.95}